## Isomers, computed (gas phase, 298.15 K)

### C13H12ClN (±0.03 eV)

| isomer | ΔH relative to the lowest isomer listed (eV) |
| --- | --- |
| CC#C[C@@H](Cl)CCc1ccc(C#N)cc1 | 2.019 |
| CC#CCC[C@@H](Cl)c1ccc(C#N)cc1 | 1.948 |
| N#Cc1ccc(/C=C/[C@@H]2C[C@H]2CCl)cc1 | 1.726 |
| ClC[C@@H](c1ccccc1)c1ccncc1 | 0.444 |
| ClCc1cccc(Cc2ccncc2)c1 | 0.393 |
| Clc1ccc(CCc2ccncc2)cc1 | 0.352 |
| Cl[C@@H](Cc1ccncc1)c1ccccc1 | 0.342 |
| N[C@@H](c1ccccc1)c1ccc(Cl)cc1 | 0.326 |
| ClCCc1cccc(-c2ccncc2)c1 | 0.260 |
| Nc1ccc(Cc2cccc(Cl)c2)cc1 | 0.106 |
| Nc1cccc(Cc2ccc(Cl)cc2)c1 | 0.087 |
| Nc1ccc(-c2cccc(CCl)c2)cc1 | 0.000 |

### C5H9BrO2 (±0.016 eV)

| isomer | ΔH relative to the lowest isomer listed (eV) |
| --- | --- |
| COC[C@@H](C=O)CBr | 1.318 |
| COCC[C@@H](Br)C=O | 1.301 |
| CO[C@@H](CBr)CC=O | 1.259 |
| O=C[C@@H](Br)CCCO | 0.919 |
| CC(=O)C[C@@H](Br)CO | 0.489 |
| CC(=O)CC[C@@H](O)Br | 0.333 |
| COC(=O)C[C@@H](C)Br | 0.106 |
| CC(=O)OC[C@@H](C)Br | 0.000 |

### C10H11N3S (±0.03 eV)

| isomer | ΔH relative to the lowest isomer listed (eV) |
| --- | --- |
| CN(C)c1ccnc(-c2cccs2)n1 | 0.046 |
| CN(C)c1nccc(-c2cccs2)n1 | 0.000 |

### C7H10FNO3 (±0.02 eV)

| isomer | ΔH relative to the lowest isomer listed (eV) |
| --- | --- |
| C=C[C@@H](OC/C=C/CF)[N+](=O)[O-] | 5.164 |
| CC(=O)ON1CC[C@@H](F)CC1=O | 1.408 |
| CC(=O)N[C@@H](O)/C=C/C(=O)CF | 1.013 |
| CC(=O)NC(=O)/C=C/[C@@H](O)CF | 0.599 |
| C=C[C@@H](OC(=O)CCF)C(N)=O | 0.581 |
| COC[C@@H]1C(=O)NC(=O)[C@H]1CF | 0.270 |
| COC(=O)N1CC[C@@H](F)CC1=O | 0.102 |
| CC(=O)N[C@@H]1C(=O)OC[C@H]1CF | 0.000 |

### C15H19F3N2 (±0.013 eV)

| isomer | ΔH relative to the lowest isomer listed (eV) |
| --- | --- |
| FC(F)(F)N(c1ccccc1)[C@@H]1C[C@H]2CCC[C@@H]2CN1 | 0.134 |
| FC(F)(F)N(c1ccccc1)[C@@H]1C[C@@H]2CCC[C@@H]2CN1 | 0.040 |
| FC(F)(F)N(c1ccccc1)[C@@H]1C[C@H]2CCC[C@H]2CN1 | 0.016 |
| FC(F)(F)N(c1ccccc1)[C@@H]1C[C@@H]2CCC[C@H]2CN1 | 0.000 |

### C8H18ClP (±0.02 eV)

| isomer | ΔH relative to the lowest isomer listed (eV) |
| --- | --- |
| CC(C)CC[C@@H](Cl)P(C)C | 0.059 |
| CC(C)[C@@H](Cl)CCP(C)C | 0.000 |

### C9H12O3S (±0.01 eV)

| isomer | ΔH relative to the lowest isomer listed (eV) |
| --- | --- |
| CC(=O)[C@H]1C=C[C@H](S(C)(=O)=O)C=C1 | 0.037 |
| CC(=O)[C@H]1C=C[C@@H](S(C)(=O)=O)C=C1 | 0.000 |

### C5H6ClNO4 (±0.02 eV)

| isomer | ΔH relative to the lowest isomer listed (eV) |
| --- | --- |
| O=C(/C=C/[C@@H](O)CCl)[N+](=O)[O-] | 4.337 |
| C=C[C@@H](OC(=O)CCl)[N+](=O)[O-] | 4.087 |
| O=C(/C=C(\O)[N+](=O)[O-])CCCl | 3.885 |
| O=C(/C=C(\O)CCl)C[N+](=O)[O-] | 3.754 |
| COC(=O)/C=N/OC(=O)CCl | 2.577 |
| O=C(O)/C=N/OC(=O)CCCl | 1.920 |
| O=C(O)C/C=N\OC(=O)CCl | 1.890 |
| NC(=O)CC(=O)OC(=O)CCl | 0.000 |